Conformers of CSc1nccc(-c2ccc([N+](=O)[O-])cc2)n1 (calculated, gas phase, atoms numbered as in the SMILES, hydrogens last, machine-learned potential, ±0.4 kJ/mol)

conformer: shape | ΔE (kJ/mol)
1: C1-S2-C3-N4 1°; C6-C7-C8-C9 -157°; C10-C11-N12-O13 2° | 0.00
2: C1-S2-C3-N4 -180°; C6-C7-C8-C9 -24°; C10-C11-N12-O13 -2° | 0.82